Bonds broken and formed, computed (gas phase, 298.15 K, bond dissociation enthalpies in kJ/mol, ±2 kJ/mol)

CCc1cocc1SC + chlorine, ClCl → hydrogen chloride, Cl + CCc1c(SC)coc1Cl: ΔH -115.2 kJ/mol
  broken: H-C in CCc1cocc1SC 498.8, Cl-Cl in chlorine, ClCl 242.0
  formed: H-Cl in hydrogen chloride, Cl 431.1, C-Cl in CCc1c(SC)coc1Cl 424.9